**Computed enthalpies of isomers of C12H22S2 (isolated molecules, 298.15 K, ±1 kJ/mol)**

isomer: relative enthalpy (kJ/mol)
CS[C@H]1CCC[C@@H]2CCCC[C@H]2CS1: 23.3
CS[C@H]1CCC[C@H]2CCCC[C@H]2CS1: 9.3
CS[C@H]1CCC[C@@H]2CCCC[C@@H]2CS1: 0.7
CS[C@H]1CCC[C@H]2CCCC[C@@H]2CS1: 0.0